## Geometry and vibrations, calculated (gas phase, Å, at the energy minimum)

### C#C[C@H]1CCC[C@@H](C(F)F)[C@H]1Cl, C9H11ClF2

Harmonic vibrations (cm^-1): 69, 79, 107, 128, 165, 172, 225, 274, 307, 325, 392, 413, 470, 481, 535, 559, 594, 650, 654, 661, 713, 839, 868, 906, 934, 960, 1014, 1061, 1092, 1096, 1110, 1112, 1154, 1164, 1182, 1236, 1249, 1292, 1300, 1319, 1331, 1349, 1355, 1387, 1395, 1399, 1402, 1447, 1493, 1496, 1508, 2178, 3008, 3025, 3026, 3049, 3057, 3090, 3106, 3109, 3119, 3125, 3463
Zero-point energy: 483.1 kJ/mol
Entropy at 298.15 K (vibrations below 60 cm^-1 counted as 60): 444.7 J/(mol K)
Rotational constants (GHz): 1.246, 0.577, 0.481

23
C9H11ClF2
H -1.76 -0.54 1.98
H 0.39 0.41 2.86
C 1.30 -0.06 -0.45
C 0.35 -0.08 1.89
H -2.95 0.36 -0.73
F -2.53 -1.23 -1.86
H 1.51 -1.13 -0.34
H 3.84 1.39 -2.75
H -0.83 -1.70 -0.00
C 3.12 0.97 -2.10
H -1.39 1.02 1.26
H -0.15 -0.47 -2.00
C 2.29 0.50 -1.36
H 2.38 0.46 1.33
H 0.63 -1.13 2.05
C -2.52 -0.64 -0.63
C -1.11 -0.64 -0.07
H 1.17 1.64 0.86
C 1.36 0.57 0.95
Cl -0.58 1.72 -1.35
C -0.12 0.01 -1.03
C -1.06 -0.02 1.32
F -3.33 -1.38 0.17

### NC[C@@H]1C[C@@H]([C@H](O)Oc2ccccc2CO)C1, C13H19NO3

Harmonic vibrations (cm^-1): 25, 48, 52, 77, 100, 116, 130, 137, 174, 216, 224, 229, 261, 299, 330, 341, 387, 401, 440, 454, 475, 494, 531, 579, 591, 617, 637, 729, 759, 780, 797, 808, 822, 857, 867, 888, 904, 937, 955, 962, 968, 996, 999, 1009, 1028, 1058, 1062, 1074, 1087, 1112, 1119, 1128, 1151, 1171, 1198, 1215, 1220, 1222, 1258, 1263, 1266, 1270, 1276, 1304, 1320, 1330, 1333, 1347, 1369, 1372, 1423, 1431, 1434, 1468, 1479, 1491, 1502, 1508, 1516, 1530, 1632, 1653, 1658, 2974, 3026, 3039, 3046, 3052, 3059, 3067, 3071, 3111, 3135, 3136, 3167, 3187, 3198, 3210, 3503, 3590, 3660, 3819
Zero-point energy: 811.9 kJ/mol
Entropy at 298.15 K (vibrations below 60 cm^-1 counted as 60): 545.1 J/(mol K)
Rotational constants (GHz): 1.110, 0.212, 0.193

36
C13H19NO3
C 0.58 1.83 2.85
C -0.05 -2.32 -3.85
N -0.72 2.28 4.87
H -1.11 1.90 5.72
H 1.20 2.72 3.02
C -0.22 -1.99 -2.50
H -0.88 -2.90 -0.68
C 0.09 1.29 4.18
H -0.76 -0.18 1.56
H 2.44 -0.18 -4.66
O 0.45 -0.72 -0.61
H 0.96 0.95 4.76
C -0.08 0.57 -0.30
H -1.83 -0.07 -0.81
O -2.41 -1.82 -1.43
O -1.32 0.75 -0.91
H -0.67 -3.10 -4.28
C 0.89 -1.67 -4.63
C 0.59 -1.00 -1.95
C -0.14 0.64 1.20
H -0.53 0.41 3.99
H -0.15 3.07 5.14
C -1.27 -2.66 -1.67
H 1.56 -0.16 2.45
H 1.01 -1.94 -5.67
H 2.18 0.40 -2.26
C 1.69 -0.69 -4.06
H -1.59 -3.59 -2.15
C -0.55 2.00 1.81
H -2.76 -1.57 -2.29
H -0.36 2.82 1.11
H 0.57 1.34 -0.71
C 1.20 0.74 1.95
C 1.55 -0.35 -2.72
H 1.99 1.12 1.31
H -1.56 2.09 2.20